# Heats of reaction, computed (isolated molecules, 298.15 K, ±0.03 eV)

| reaction | type | ΔH (eV) |
| --- | --- | --- |
| FC(F)C1CCSCC1 + methane (C) -> CC1CCSCC1 + FCF | exchange of groups with methane | 0.375 |
| CON1CCC(N)CC1 + chlorine (ClCl) -> CON1CCC(N)(Cl)CC1 + hydrogen chloride (Cl) | chlorination of a saturated carbon | -1.613 |
| CN(C)CC=CC(=O)O + hydrogen ([H][H]) -> CN(C)CCCC(=O)O | hydrogenation of the C=C bond | -1.253 |